## Calculated heats of reaction (gas phase, 298.15 K, from a machine-learned potential, ±3 kJ/mol)

reaction,type,reaction enthalpy (kJ/mol),ΔG (kJ/mol)
Nc1c[nH]c([N+](=O)[O-])n1 + O[N+](=O)[O-] (nitric acid) ⇌ Nc1nc([N+](=O)[O-])[nH]c1[N+](=O)[O-] + O (water),nitration of the aromatic ring with nitric acid,-127.1,-120.6
Nc1c[nH]cn1 + ClCl (chlorine) ⇌ Nc1nc[nH]c1Cl + Cl (hydrogen chloride),chlorination of the aromatic ring,-111.2,-109.8